A relaxed molecule, calculated positions (Å). Atoms in the order of the SMILES, hydrogens last

17
C6H9NO
C -1.362 -1.581 2.397
C -0.514 -0.994 1.555
C -0.573 -1.139 0.060
C -0.930 0.173 -0.577
C -0.087 1.113 -1.022
C 1.392 1.006 -0.964
N 2.049 1.916 -1.742
O 1.995 0.209 -0.266
H -2.154 -2.225 2.037
H -1.280 -1.442 3.465
H 0.277 -0.354 1.927
H 0.395 -1.476 -0.304
H -1.332 -1.877 -0.200
H -1.990 0.386 -0.655
H -0.494 2.017 -1.459
H 1.563 2.448 -2.438
H 3.045 1.823 -1.816

Bonds of each atom but hydrogen, with their lengths:
C1: C2 1.331, H9 1.082, H10 1.080
C2: C1 1.331, C3 1.503, H11 1.083
C3: C2 1.503, C4 1.502, H12 1.088, H13 1.090
C4: C3 1.502, C5 1.339, H14 1.084
C5: C4 1.339, C6 1.484, H15 1.083
C6: C5 1.484, N7 1.366, O8 1.219
N7: C6 1.366, H16 1.002, H17 1.003
O8: C6 1.219

Double bonds: C1=C2, C4=C5, C6=O8

C4=C5 Z: C3 and C6 on the same side

SMILES: C=CC/C=C\C(N)=O